# Electron affinities of radicals (computed, isolated molecules, 298.15 K, from a machine-learned potential, ±2 kJ/mol)

radical,anion,electron affinity (kJ/mol)
CC(C)CCC(C)C[NH],CC(C)CCC(C)C[NH-],79.4
CC(C)CCC(C)[NH],CC(C)CCC(C)[NH-],93.0
CC(C)C(C)C[CH]C#N,CC(C)C(C)C[CH-]C#N,142.0
C[C](C=O)CCC1CC1,C[C-](C=O)CCC1CC1,152.2
CC(C=O)C[CH]C(N)=O,CC(C=O)C[CH-]C(N)=O,173.7
CC(C)C(C)C[CH]C=O,CC(C)C(C)C[CH-]C=O,175.8
C[C](C=O)CCC=O,C[C-](C=O)CCC=O,181.8
CC(C)C(C)CCC[O],CC(C)C(C)CCC[O-],187.8
CC(C)CCC(C)[O],CC(C)CCC(C)[O-],195.4
C[C](C=O)CCCO,C[C-](C=O)CCCO,201.6
CC(C=O)C[CH]C=O,CC(C=O)C[CH-]C=O,204.3
CC(C=O)CCC[O],CC(C=O)CCC[O-],212.3
C[C](C=O)CCC(N)=O,C[C-](C=O)CCC(N)=O,225.4
CC(C=O)CCC([NH])=O,CC(C=O)CCC([NH-])=O,294.3